## Calculated conformers (isolated molecules, atoms numbered as in the SMILES, hydrogens last, ±0.4 kJ/mol)

### CO[C@]1(NC(=O)c2ccc3ccncc3c2)CN[C@@H]2CCS[C@H]21

conformer,shape,relative energy (kJ/mol)
1,C1-O2-C3-N4 -58°; O2-C3-N4-C5 -66°; C3-N4-C5-O6 -1°; N4-C5-C7-C8 -162°,0.00
2,C1-O2-C3-N4 -59°; O2-C3-N4-C5 -68°; C3-N4-C5-O6 -3°; N4-C5-C7-C8 158°,0.21
3,C1-O2-C3-N4 -58°; O2-C3-N4-C5 -65°; C3-N4-C5-O6 -3°; N4-C5-C7-C8 19°,1.72
4,C1-O2-C3-N4 -59°; O2-C3-N4-C5 -68°; C3-N4-C5-O6 -3°; N4-C5-C7-C8 -23°,2.14
5,C1-O2-C3-N4 59°; O2-C3-N4-C5 -87°; C3-N4-C5-O6 2°; N4-C5-C7-C8 165°,4.38

### COC(C)(OC)c1ccc(Cl)cc1

conformer,shape,relative energy (kJ/mol)
1,C1-O2-C3-C4 -177°; O2-C3-O5-C6 -63°; O2-C3-C7-C8 -140°,0.00
2,C1-O2-C3-C4 -48°; O2-C3-O5-C6 -59°; O2-C3-C7-C8 -174°,16.33
3,C1-O2-C3-C4 57°; O2-C3-O5-C6 -178°; O2-C3-C7-C8 -117°,19.82
4,C1-O2-C3-C4 178°; O2-C3-O5-C6 68°; O2-C3-C7-C8 29°,22.06
5,C1-O2-C3-C4 74°; O2-C3-O5-C6 103°; O2-C3-C7-C8 -31°,26.49

### N#C[C@H](Cc1ccncc1)c1ccc(Cl)cc1

conformer,shape,relative energy (kJ/mol)
1,C2-C3-C4-C5 -66°; C3-C4-C5-C6 -92°; C2-C3-C11-C12 30°,0.00
2,C2-C3-C4-C5 176°; C3-C4-C5-C6 96°; C2-C3-C11-C12 40°,0.52
3,C2-C3-C4-C5 176°; C3-C4-C5-C6 -81°; C2-C3-C11-C12 -141°,0.58
4,C2-C3-C4-C5 64°; C3-C4-C5-C6 -88°; C2-C3-C11-C12 -147°,3.80

### CC(C)(C)[C@H]1CCC[C@H](C=O)O1

conformer,shape,relative energy (kJ/mol)
1,C1-C2-C5-C6 59°; C8-C9-C10-O11 27°; C2 on C5 equatorial; C10 on C9 axial,0.00
2,C1-C2-C5-C6 173°; C8-C9-C10-O11 24°,16.53
3,C1-C2-C5-C6 -177°; C8-C9-C10-O11 64°,20.72

### CC(C)(C)[C@H]1CCC[C@@H](C=O)O1

conformer,shape,relative energy (kJ/mol)
1,C1-C2-C5-C6 -63°; C8-C9-C10-O11 -51°; C2 on C5 equatorial; C10 on C9 equatorial,0.00
2,C1-C2-C5-C6 59°; C8-C9-C10-O11 121°; C2 on C5 equatorial; C10 on C9 equatorial,8.23
3,C1-C2-C5-C6 173°; C8-C9-C10-O11 -37°,18.89
4,C1-C2-C5-C6 55°; C8-C9-C10-O11 112°,27.69

### O=[N+]([O-])c1ccc2ccc(C(F)(F)F)nc2c1

conformer,shape,relative energy (kJ/mol)
1,O1-N2-C4-C5 -180°; C9-C10-C11-F12 0°,0.00
2,O1-N2-C4-C5 0°; C9-C10-C11-F12 -72°,0.50